Heats of reaction, calculated (gas phase, 298.15 K, ±3 kJ/mol)

reaction: heat of reaction (kJ/mol)
- C#CCC=CC(F)(F)F + hydrogen, [H][H] → C#CCCCC(F)(F)F: -135
- C#CCC=CC(F)(F)F + methane, C → C#CCC=CC + fluoroform, FC(F)F: 27
- C#CCC=CCC(=C)C + bromine, BrBr → C#CCC=CCC(C)(Br)CBr: -126
- C#CCC=CCC(=C)C + 1,3-butadiene, C=CC=C → C#CCC=CCC1(C)CC=CCC1: -161
- C#CCC=CCC1CC1 + hydrogen, [H][H] → C#CCC=CCCCC: -149
- C#CCC=CCC1CC1 + hydrogen bromide, Br → C#CCC(Br)CCC1CC1: -77